Enthalpies of isomers (computed, isolated molecules, 298.15 K, ±0.01 eV):

C12H15N:

isomer: enthalpy above the lowest of these (eV)
- C=CC/C=C\c1cccc(CN)c1: 0.045
- C=CC/C=C/c1cccc(CN)c1: 0.000

C8H14OS:

- C=C[C@@H](C)S/C=C/CCO: 0.009
- C=C[C@@H](C)S/C=C\CCO: 0.000

C5H6O:

- C1=C([C@@H]2CO2)C1: 2.578
- C=C=C[C@@H]1CO1: 1.688
- C=CC=C=CO: 1.099
- CC=C=CC=O: 0.520
- OC1C=CC=C1: 0.000